**Enthalpies of isomers of C12H13N5OS, computed (gas phase, 298.15 K, ±0.8 kcal/mol)**

isomer: enthalpy above the lowest of these (kcal/mol)
O=C(Nc1cnc2c(c1)CCCC2)Nc1cnsn1: 0.0
O=C(Nc1cnc2nncnc2c1)[C@@H]1CCCSC1: 36.8
O=C(N[C@@H]1CCc2n[nH]cc2[C@@H]1S)c1ccnnc1: 43.7
Cc1cccc(C(=O)Nc2cc(SCN)nnn2)c1: 45.3
CC(C)Nc1ccnc(Sc2cc(C=O)nnn2)c1: 73.9
C#Cn1nnc([C@@](S)(CC)Oc2ccccc2N)n1: 109.8